# Calculated isomers (isolated molecules, 298.15 K)

## C15H18O3 (±0.012 eV)

isomer: ΔH relative to the lowest isomer listed (eV)
COc1ccc(C(=O)/C=C/[C@@H](O)C2CCC2)cc1: 0.016
COc1ccc(C(=O)/C=C\[C@@H](O)C2CCC2)cc1: 0.000

## C11H13N3O4S3 (±0.013 eV)

O=C(O)[C@@H]1CSC[C@H]2[C@@H]([N+](=O)[O-])CC[C@@]12Sc1ncsn1: 0.158
O=C(O)[C@@H]1CSC[C@@H]2[C@H]([N+](=O)[O-])CC[C@@]21Sc1ncsn1: 0.063
O=C(O)[C@@H]1CSC[C@@H]2[C@@H]([N+](=O)[O-])CC[C@]21Sc1ncsn1: 0.010
O=C(O)[C@@H]1CSC[C@@H]2[C@@H]([N+](=O)[O-])CC[C@@]21Sc1ncsn1: 0.000

## C7H10F3NO (±0.01 eV)

C=CC/C(=N/CC(F)(F)F)OC: 0.161
C=CC/C(=N\CC(F)(F)F)OC: 0.000

## C19H20N2O3 (±0.04 eV)

OCC[C@@H]1CO[C@H]2C[C@@H](C#Cc3nccc4ncccc34)[C@H]2CO1: 3.513
CCOc1cc2cccc(OCn3ccnc3)c2c(C(C)=O)c1C: 0.923
O=C(O)c1cccc([C@@](O)(/N=C/c2ccncc2)C2CCCC2)c1: 0.107
CC(=O)Nc1cc(C(=O)CC2(C=O)CCCC2)c2ccncc2c1: 0.000

## C9H12O3S (±0.01 eV)

C=C[C@@H](S/C=C/C(=O)OC)C(C)=O: 0.053
C=C[C@@H](S/C=C\C(=O)OC)C(C)=O: 0.000

## C6H8ClFO (±0.008 eV)

O=C(/C=C\CCl)CCF: 0.060
O=C(/C=C/CCl)CCF: 0.000

## C12H14 (±0.02 eV)

C/C(=C/c1ccccc1)C1CC1: 0.027
C=C(c1ccc(C)cc1)C1CC1: 0.000

## C11H16ClN3O3S (±0.013 eV)

C[C@@H](CS(C)(=O)=O)c1c(NN)ccc(/C=N\O)c1Cl: 0.090
C[C@@H](CS(C)(=O)=O)c1c(NN)ccc(/C=N/O)c1Cl: 0.000